Proton affinities, calculated (isolated molecules, 298.15 K, from a machine-learned potential, ±2 kJ/mol)

**C#CC(=O)CC(=O)C(=O)OC**

ion formed                 atom  proton affinity (kJ/mol)
C#CC(=O)CC(=O)C(=[OH+])OC  O     843.2
C#CC(=[OH+])CC(=O)C(=O)OC  O     841.4
C#CC(=O)CC(=O)C(=O)[OH+]C  O     747.6

**C#CC(=O)CC(=O)CC(=O)O**

ion formed                 atom  proton affinity (kJ/mol)
C#CC(=O)CC(=[OH+])CC(=O)O  O     847.9
C#CC(=O)CC(=O)CC(O)=[OH+]  O     847.7
C#CC(=[OH+])CC(=O)CC(=O)O  O     847.3

**C#CCC(=O)CC(=O)C(C)=O**

ion formed                 atom  proton affinity (kJ/mol)
C#CCC(=[OH+])CC(=O)C(C)=O  O     847.7

**C#CCC(=O)CC(=O)C=O**

ion formed              atom  proton affinity (kJ/mol)
C#CCC(=[OH+])CC(=O)C=O  O     823.1

**C#CCC(=O)CC(=O)CCO**

ion formed              atom  proton affinity (kJ/mol)
C#CCC(=O)CC(=[OH+])CCO  O     871.3

**C#CCC(=O)CC(=O)CF**

ion formed             atom  proton affinity (kJ/mol)
C#CCC(=[OH+])CC(=O)CF  O     838.1

**C#CCC(=O)CC(=O)c1ccc(Cl)cc1**

ion formed                       atom  proton affinity (kJ/mol)
C#CCC(=O)CC(=[OH+])c1ccc(Cl)cc1  O     886.7

**C=C(C)C(=O)CC(=O)OC**

ion formed               atom  proton affinity (kJ/mol)
C=C(C)C(=O)CC(=[OH+])OC  O     889.6
C=C(C)C(=[OH+])CC(=O)OC  O     889.5